# Conformers of C=C[C@@H](C=O)CCC(=O)O (computed, gas phase, atoms numbered as in the SMILES, hydrogens last, ±0.4 kJ/mol)

| conformer | shape | relative energy (kJ/mol) |
| --- | --- | --- |
| 1 | C1-C2-C3-C4 111°; C2-C3-C4-O5 117°; C2-C3-C6-C7 61°; C3-C6-C7-C8 67°; C6-C7-C8-O9 3° | 0.0 |
| 2 | C1-C2-C3-C4 107°; C2-C3-C4-O5 114°; C2-C3-C6-C7 173°; C3-C6-C7-C8 -176°; C6-C7-C8-O9 0° | 3.8 |
| 3 | C1-C2-C3-C4 109°; C2-C3-C4-O5 109°; C2-C3-C6-C7 176°; C3-C6-C7-C8 -62°; C6-C7-C8-O9 81° | 4.4 |
| 4 | C1-C2-C3-C4 117°; C2-C3-C4-O5 -134°; C2-C3-C6-C7 -180°; C3-C6-C7-C8 82°; C6-C7-C8-O9 13° | 5.5 |
| 5 | C1-C2-C3-C4 121°; C2-C3-C4-O5 -141°; C2-C3-C6-C7 173°; C3-C6-C7-C8 -70°; C6-C7-C8-O9 -7° | 5.6 |